# Electron affinities of radicals (computed, isolated molecules, 298.15 K, ±0.02 eV)

{"radical": "CN(C)[CH]C(=O)N(C)CC#N", "anion": "CN(C)[CH-]C(=O)N(C)CC#N", "electron_affinity_ev": 1.463}
{"radical": "CN(C)CC(=O)N(C)[CH]C#N", "anion": "CN(C)CC(=O)N(C)[CH-]C#N", "electron_affinity_ev": 1.758}